# Conformers of Cc1cnc(NS(=O)(=O)C2CC2)nn1, calculated (gas phase, atoms numbered as in the SMILES, hydrogens last, from a machine-learned potential, ±0.4 kJ/mol)

conformer,shape,ΔE (kJ/mol)
1,N4-C5-N6-S7 152°; C5-N6-S7-O8 -169°; N6-S7-C10-C11 144°,0.00
2,N4-C5-N6-S7 -149°; C5-N6-S7-O8 168°; N6-S7-C10-C11 -147°,0.14
3,N4-C5-N6-S7 34°; C5-N6-S7-O8 164°; N6-S7-C10-C11 -148°,0.17
4,N4-C5-N6-S7 33°; C5-N6-S7-O8 165°; N6-S7-C10-C11 -146°,0.49
5,N4-C5-N6-S7 150°; C5-N6-S7-O8 -160°; N6-S7-C10-C11 -157°,0.81